Calculated vibrations (isolated molecules, harmonic):

CCCC(=O)CCO, C6H12O2:

Frequencies (harmonic, cm-1): 36, 52, 100, 125, 178, 249, 258, 321, 368, 443, 485, 538, 657, 729, 812, 844, 892, 923, 972, 1019, 1063, 1072, 1103, 1130, 1158, 1216, 1247, 1274, 1324, 1334, 1390, 1401, 1419, 1422, 1432, 1447, 1461, 1499, 1510, 1512, 1516, 1757, 3018, 3027, 3034, 3035, 3052, 3059, 3079, 3091, 3107, 3114, 3120, 3801
Zero-point energy: 462 kJ/mol
Entropy at 298.15 K (vibrations below 60 cm^-1 counted as 60): 404.5 J/(mol K)
Rotational constants (GHz): 6.193, 0.833, 0.774

C=C[C@@H](C[C@H](C=C)c1ccc(C)cc1)OC, C15H20O:

Frequencies (harmonic, cm-1): 30, 33, 43, 48, 69, 84, 102, 121, 132, 184, 194, 202, 249, 279, 297, 319, 364, 372, 415, 422, 471, 484, 512, 560, 586, 645, 650, 707, 733, 759, 821, 836, 856, 868, 932, 947, 948, 961, 978, 986, 1000, 1008, 1022, 1027, 1039, 1042, 1065, 1099, 1128, 1145, 1155, 1166, 1188, 1201, 1208, 1228, 1242, 1256, 1281, 1301, 1316, 1328, 1332, 1346, 1366, 1373, 1401, 1417, 1444, 1456, 1463, 1477, 1482, 1496, 1498, 1503, 1519, 1552, 1622, 1663, 1688, 1691, 2992, 2999, 3033, 3038, 3050, 3064, 3086, 3104, 3125, 3136, 3138, 3142, 3151, 3156, 3163, 3165, 3179, 3182, 3233, 3239
Zero-point energy: 818 kJ/mol
Entropy at 298.15 K (vibrations below 60 cm^-1 counted as 60): 561.2 J/(mol K)
Rotational constants (GHz): 0.611, 0.377, 0.294

O=C(C[C@@H]1CO1)C[C@@H](O)C1CC1, C9H14O3:

Frequencies (harmonic, cm-1): 33, 41, 63, 78, 113, 140, 173, 249, 274, 293, 355, 368, 416, 492, 539, 564, 598, 644, 782, 790, 812, 830, 862, 866, 896, 943, 953, 964, 1005, 1039, 1050, 1063, 1084, 1090, 1110, 1138, 1159, 1166, 1179, 1183, 1208, 1220, 1237, 1258, 1276, 1286, 1305, 1353, 1400, 1406, 1437, 1445, 1464, 1469, 1472, 1519, 1534, 1756, 2998, 3026, 3061, 3073, 3116, 3124, 3146, 3150, 3154, 3163, 3213, 3240, 3254, 3790
Zero-point energy: 580 kJ/mol
Entropy at 298.15 K (vibrations below 60 cm^-1 counted as 60): 466.5 J/(mol K)
Rotational constants (GHz): 1.954, 0.434, 0.383

O=C(C[C@@H]1CO1)C[C@H](O)C1CC1, C9H14O3:

Frequencies (harmonic, cm-1): 13, 38, 71, 81, 98, 132, 168, 232, 282, 305, 347, 372, 401, 474, 494, 550, 584, 640, 779, 814, 830, 847, 871, 880, 903, 924, 956, 960, 999, 1040, 1052, 1060, 1076, 1108, 1123, 1136, 1152, 1161, 1171, 1187, 1201, 1219, 1226, 1246, 1285, 1294, 1308, 1352, 1382, 1399, 1432, 1442, 1475, 1479, 1485, 1523, 1534, 1756, 2987, 3022, 3064, 3066, 3109, 3123, 3141, 3151, 3152, 3162, 3207, 3229, 3245, 3785
Zero-point energy: 579 kJ/mol
Entropy at 298.15 K (vibrations below 60 cm^-1 counted as 60): 468.8 J/(mol K)
Rotational constants (GHz): 1.764, 0.426, 0.365